**Conformers, computed (isolated molecules, atoms numbered as in the SMILES, hydrogens last, ±0.004 eV)**

C=CN1CCN[C@]1(B(O)O)[C@@H](O)COC(F)(F)F:

conformer	shape	relative energy (eV)
1	C1-C2-N3-C4 13°; N6-C7-B8-O9 12°; C7-B8-O9-H27 -5°; C7-B8-O10-H28 -178°; N6-C7-C11-O12 -53°; hydrogen bond N6-H···O14 2.12 Å; hydrogen bond O9-H···N6 2.06 Å	0.000
2	C1-C2-N3-C4 6°; N6-C7-B8-O9 100°; C7-B8-O9-H27 10°; C7-B8-O10-H28 178°; N6-C7-C11-O12 63°; hydrogen bond O12-H···O10 1.96 Å	0.128
3	C1-C2-N3-C4 -6°; N6-C7-B8-O9 -85°; C7-B8-O9-H27 -20°; C7-B8-O10-H28 9°; N6-C7-C11-O12 167°	0.208
4	C1-C2-N3-C4 -12°; N6-C7-B8-O9 -164°; C7-B8-O9-H27 -178°; C7-B8-O10-H28 176°; N6-C7-C11-O12 -70°; hydrogen bond N6-H···O10 2.23 Å	0.271
5	C1-C2-N3-C4 24°; N6-C7-B8-O9 -99°; C7-B8-O9-H27 171°; C7-B8-O10-H28 -171°; N6-C7-C11-O12 49°; hydrogen bond O12-H···O9 2.10 Å	0.429

CC(=O)c1cocc1O:

conformer	shape	relative energy (eV)
1	C1-C2-C4-C5 0°; C7-C8-O9-H15 -180°; hydrogen bond O9-H···O3 1.93 Å	0.000
2	C1-C2-C4-C5 180°; C7-C8-O9-H15 1°	0.277
3	C1-C2-C4-C5 -179°; C7-C8-O9-H15 178°	0.329
4	C1-C2-C4-C5 0°; C7-C8-O9-H15 0°	0.366

CO[C@H]1[C@H](C#CN(O)c2nnno2)CNC[C@]1(Cl)C(F)(F)F:

conformer	shape	relative energy (eV)
1	C1-O2-C3-C4 117°; C6-N7-O8-H28 -106°; C6-N7-C9-N10 17°; C16-C17-C19-F20 52°; O2 on C3 equatorial; C5 on C4 equatorial; Cl18 on C17 axial; C19 on C17 equatorial	0.000
2	C1-O2-C3-C4 119°; C6-N7-O8-H28 105°; C6-N7-C9-N10 -15°; C16-C17-C19-F20 -66°; O2 on C3 equatorial; C5 on C4 equatorial; Cl18 on C17 axial; C19 on C17 equatorial	0.001
3	C1-O2-C3-C4 118°; C6-N7-O8-H28 -121°; C6-N7-C9-N10 -166°; C16-C17-C19-F20 -66°; O2 on C3 equatorial; C5 on C4 equatorial; Cl18 on C17 axial; C19 on C17 equatorial	0.011
4	C1-O2-C3-C4 118°; C6-N7-O8-H28 -118°; C6-N7-C9-N10 -165°; C16-C17-C19-F20 52°; O2 on C3 equatorial; C5 on C4 equatorial; Cl18 on C17 axial; C19 on C17 equatorial	0.012
5	C1-O2-C3-C4 -54°; C6-N7-O8-H28 -122°; C6-N7-C9-N10 -165°; C16-C17-C19-F20 50°; O2 on C3 equatorial; C5 on C4 equatorial; Cl18 on C17 axial; C19 on C17 equatorial	0.122